Conformers, computed (isolated molecules, atoms numbered as in the SMILES, hydrogens last, from a machine-learned potential, ±0.004 eV):

Cc1cc(CN)on1

| conformer | shape | relative energy (eV) |
| --- | --- | --- |
| 1 | C3-C4-C5-N6 118°; C4-C5-N6-H15 -57° | 0.000 |
| 2 | C3-C4-C5-N6 -13°; C4-C5-N6-H15 172° | 0.020 |

CC(=O)NCC(F)(F)OCc1ncc(CCl)nn1

| conformer | shape | relative energy (eV) |
| --- | --- | --- |
| 1 | C1-C2-N4-C5 -173°; C2-N4-C5-C6 131°; N4-C5-C6-F7 -179°; C5-C6-O9-C10 -158°; C6-O9-C10-C11 89° | 0.000 |
| 2 | C1-C2-N4-C5 -169°; C2-N4-C5-C6 98°; N4-C5-C6-F7 67°; C5-C6-O9-C10 -65°; C6-O9-C10-C11 160° | 0.046 |
| 3 | C1-C2-N4-C5 -15°; C2-N4-C5-C6 -89°; N4-C5-C6-F7 -164°; C5-C6-O9-C10 -152°; C6-O9-C10-C11 85° | 0.061 |
| 4 | C1-C2-N4-C5 -172°; C2-N4-C5-C6 103°; N4-C5-C6-F7 56°; C5-C6-O9-C10 172°; C6-O9-C10-C11 -84° | 0.065 |
| 5 | C1-C2-N4-C5 -175°; C2-N4-C5-C6 110°; N4-C5-C6-F7 -180°; C5-C6-O9-C10 174°; C6-O9-C10-C11 -84° | 0.092 |

C[S@@](=O)[C@@H](C=O)/C=C/CN

| conformer | shape | relative energy (eV) |
| --- | --- | --- |
| 1 | C1-S2-C4-C5 -66°; S2-C4-C5-O6 105°; S2-C4-C7-C8 85°; C7-C8-C9-N10 -1°; C8-C9-N10-H20 -68° | 0.000 |
| 2 | C1-S2-C4-C5 -65°; S2-C4-C5-O6 103°; S2-C4-C7-C8 83°; C7-C8-C9-N10 -123°; C8-C9-N10-H20 -174° | 0.009 |
| 3 | C1-S2-C4-C5 -65°; S2-C4-C5-O6 104°; S2-C4-C7-C8 83°; C7-C8-C9-N10 0°; C8-C9-N10-H20 60° | 0.012 |
| 4 | C1-S2-C4-C5 -66°; S2-C4-C5-O6 102°; S2-C4-C7-C8 85°; C7-C8-C9-N10 126°; C8-C9-N10-H20 -68° | 0.019 |